## Reaction energies (computed, isolated molecules, 298.15 K, machine-learned potential, ±3 kJ/mol)

reaction                                                            heat of reaction (kJ/mol)
COC(=O)C1CCN(N)C1 + ClCl -> COC(=O)C1CN(N)CC1Cl + Cl                -121
COC(=O)C1CCN(N)C1 + ClCl -> COC(=O)C1CC(Cl)N(N)C1 + Cl              -151
COC(=O)C1CCN(N)C1 + C -> CC1CCN(N)C1 + COC=O                        39
COC(=O)C1CCN(N)C1 + O -> CO + NN1CCC(C(=O)O)C1                      22
COC(=O)C1CCN(NC(C)=O)C1 + C -> CC(=O)NN1CCC(C)C1 + COC=O            36
COC(=O)C1CCN(NC(C)=O)C1 + O -> CC(=O)O + COC(=O)C1CCN(N)C1          15
COC(=O)C1CCN(NC(C)=O)C1 + ClCl -> COC(=O)C1(Cl)CCN(NC(C)=O)C1 + Cl  -117
COC(=O)C1CCN(NC(C)=O)C1 + ClCl -> CC(=O)NN1CCC(C(=O)OCCl)C1 + Cl    -120
COC(=O)C1CCN(O)C1 + C -> CC1CCN(O)C1 + COC=O                        41
COC(=O)C1CCN(O)C1 + ClCl -> COC(=O)C1CC(Cl)N(O)C1 + Cl              -137
COC(=O)C1CCN(O)C1 + O -> CO + O=C(O)C1CCN(O)C1                      20
COC(=O)C1CCN(O)C1 + ClCl -> O=C(OCCl)C1CCN(O)C1 + Cl                -112